Electron affinities of radicals (computed, isolated molecules, 298.15 K, ±1.9 kJ/mol)

radical: anion; electron affinity (kJ/mol)
COC[CH]S(=O)(=O)O: COC[CH-]S(=O)(=O)O; 241.0
COCCS([O])(=O)=O: COCCS(=O)(=O)[O-]; 445.7
[CH2]S(=O)(=O)O: [CH2-]S(=O)(=O)O; 230.6
CS([O])(=O)=O: CS(=O)(=O)[O-]; 432.7
N#C[CH]S(=O)(=O)O: N#C[CH-]S(=O)(=O)O; 326.7
N#CCS([O])(=O)=O: N#CCS(=O)(=O)[O-]; 502.6
NC(=O)[CH]S(=O)(=O)O: NC(=O)[CH-]S(=O)(=O)O; 295.4
NC(=O)CS([O])(=O)=O: NC(=O)CS(=O)(=O)[O-]; 490.7
N[CH]S(=O)(=O)O: N[CH-]S(=O)(=O)O; 160.7
NCS([O])(=O)=O: NCS(=O)(=O)[O-]; 447.7
[O]S(=O)(=O)CB(O)O: O=S(=O)([O-])CB(O)O; 470.3
O=S(=O)(O)[CH]B(O)O: O=S(=O)(O)[CH-]B(O)O; 297.4